# Isomers, calculated (gas phase, 298.15 K)

## C7H14S (±0.18 kcal/mol)

{"isomer": "CCC/C=C\\CSC", "enthalpy_above_the_lowest_of_these_kcal_per_mol": 1.2}
{"isomer": "CCC/C=C/CSC", "enthalpy_above_the_lowest_of_these_kcal_per_mol": 0.0}

## C4H6F2 (±0.16 kcal/mol)

{"isomer": "FC[C@H]1C[C@H]1F", "enthalpy_above_the_lowest_of_these_kcal_per_mol": 0.3}
{"isomer": "FC[C@H]1C[C@@H]1F", "enthalpy_above_the_lowest_of_these_kcal_per_mol": 0.0}

## C6H6N2O3 (±0.5 kcal/mol)

{"isomer": "CC#C/C=N\\C(=O)C[N+](=O)[O-]", "enthalpy_above_the_lowest_of_these_kcal_per_mol": 107.4}
{"isomer": "COC(=O)CC(=O)/N=C/C#N", "enthalpy_above_the_lowest_of_these_kcal_per_mol": 15.5}
{"isomer": "N#CC/C=N/C(=O)CC(=O)O", "enthalpy_above_the_lowest_of_these_kcal_per_mol": 0.0}
{"isomer": "C=C[C@H](O/C=C/C#N)[N+](=O)[O-]", "enthalpy_above_the_lowest_of_these_kcal_per_mol": 100.4}
{"isomer": "N#C/C=N/C(=O)CCC(=O)O", "enthalpy_above_the_lowest_of_these_kcal_per_mol": 1.3}
{"isomer": "N#CCC(=O)/C=C\\C[N+](=O)[O-]", "enthalpy_above_the_lowest_of_these_kcal_per_mol": 80.2}

## C6H5FN2 (±0.4 kcal/mol)

{"isomer": "C=Cc1ccc(F)nn1", "enthalpy_above_the_lowest_of_these_kcal_per_mol": 27.5}
{"isomer": "C#Cc1cc(CF)[nH]n1", "enthalpy_above_the_lowest_of_these_kcal_per_mol": 46.1}
{"isomer": "C=Cc1ccnc(F)n1", "enthalpy_above_the_lowest_of_these_kcal_per_mol": 0.0}
{"isomer": "C=Cc1cnc(F)nc1", "enthalpy_above_the_lowest_of_these_kcal_per_mol": 3.5}

## C6H12N2O (±0.19 kcal/mol)

{"isomer": "CC(=O)C[C@H]1N[C@@H]1CN", "enthalpy_above_the_lowest_of_these_kcal_per_mol": 0.0}
{"isomer": "CC(=O)C[C@H]1N[C@H]1CN", "enthalpy_above_the_lowest_of_these_kcal_per_mol": 1.2}

## C6H9NO (±0.18 kcal/mol)

{"isomer": "C#CC[C@H]1O[C@H]1CN", "enthalpy_above_the_lowest_of_these_kcal_per_mol": 1.2}
{"isomer": "C#CC[C@H]1O[C@@H]1CN", "enthalpy_above_the_lowest_of_these_kcal_per_mol": 0.0}

## C11H21N7O5S (±0.3 kcal/mol)

{"isomer": "CNC[C@H]1CCCCN[C@]1([N+](=O)[O-])S(=O)(=O)Nc1c(N)noc1N", "enthalpy_above_the_lowest_of_these_kcal_per_mol": 1.6}
{"isomer": "CNC[C@H]1CCCCN[C@@]1([N+](=O)[O-])S(=O)(=O)Nc1c(N)noc1N", "enthalpy_above_the_lowest_of_these_kcal_per_mol": 0.0}

## C12H12ClN7O3 (±0.3 kcal/mol)

{"isomer": "Nc1nc2c(cc1/C=N/O)[C@H](C(=O)Oc1nnn[nH]1)C[C@@H](Cl)C2", "enthalpy_above_the_lowest_of_these_kcal_per_mol": 0.0}
{"isomer": "Nc1nc2c(cc1/C=N\\O)[C@H](C(=O)Oc1nnn[nH]1)C[C@H](Cl)C2", "enthalpy_above_the_lowest_of_these_kcal_per_mol": 5.4}
{"isomer": "Nc1nc2c(cc1/C=N\\O)[C@H](C(=O)Oc1nnn[nH]1)C[C@@H](Cl)C2", "enthalpy_above_the_lowest_of_these_kcal_per_mol": 5.6}
{"isomer": "Nc1nc2c(cc1/C=N/O)[C@H](C(=O)Oc1nnn[nH]1)C[C@H](Cl)C2", "enthalpy_above_the_lowest_of_these_kcal_per_mol": 1.3}